Calculated electron affinities of radicals (gas phase, 298.15 K, ±2 kJ/mol):

radical: anion; electron affinity (kJ/mol)
- [CH2]C(=O)CCc1cccc(Cl)c1: [CH2-]C(=O)CCc1cccc(Cl)c1; 210
- CC(=O)[CH]Cc1cccc(Cl)c1: CC(=O)[CH-]Cc1cccc(Cl)c1; 204
- [CH2]C(=O)CCc1cccc(OC(C)=O)c1: [CH2-]C(=O)CCc1cccc(OC(C)=O)c1; 201
- CC(=O)[CH]Cc1cccc(OC(C)=O)c1: CC(=O)[CH-]Cc1cccc(OC(C)=O)c1; 196
- [CH2]C(=O)Oc1cccc(CCC(C)=O)c1: [CH2-]C(=O)Oc1cccc(CCC(C)=O)c1; 230
- [CH2]C(=O)CCc1cccc(P(C)C)c1: [CH2-]C(=O)CCc1cccc(P(C)C)c1; 214
- CC(=O)[CH]Cc1cccc(P(C)C)c1: CC(=O)[CH-]Cc1cccc(P(C)C)c1; 196
- [CH2]C(=O)Cc1cccc(CC(F)(F)F)c1: [CH2-]C(=O)Cc1cccc(CC(F)(F)F)c1; 212
- CC(=O)[CH]c1cccc(CC(F)(F)F)c1: CC(=O)[CH-]c1cccc(CC(F)(F)F)c1; 219
- [CH2]C(=O)Cc1cccc(OC(C)=O)c1: [CH2-]C(=O)Cc1cccc(OC(C)=O)c1; 204
- CC(=O)[CH]c1cccc(OC(C)=O)c1: CC(=O)[CH-]c1cccc(OC(C)=O)c1; 215
- [CH2]C(=O)Oc1cccc(CC(C)=O)c1: [CH2-]C(=O)Oc1cccc(CC(C)=O)c1; 231
- [CH2]C(=O)NCc1cccc(C(=O)OO)c1: [CH2-]C(=O)NCc1cccc(C(=O)OO)c1; 192
- CC(=O)[N]Cc1cccc(C(=O)OO)c1: CC(=O)[N-]Cc1cccc(C(=O)OO)c1; 306
- CC(=O)NCc1cccc(C(=O)O[O])c1: CC(=O)NCc1cccc(C(=O)O[O-])c1; 242
- [CH2]C(=O)NCc1cccc(C(C)=O)c1: [CH2-]C(=O)NCc1cccc(C(C)=O)c1; 193
- CC(=O)[N]Cc1cccc(C(C)=O)c1: CC(=O)[N-]Cc1cccc(C(C)=O)c1; 300
- [CH2]C(=O)c1cccc(CNC(C)=O)c1: [CH2-]C(=O)c1cccc(CNC(C)=O)c1; 217
- [CH2]C(=O)Nc1cccc(CN)c1: [CH2-]C(=O)Nc1cccc(CN)c1; 190
- CC(=O)[N]c1cccc(CN)c1: CC(=O)[N-]c1cccc(CN)c1; 264
- CC(=O)Nc1cccc(C[NH])c1: CC(=O)Nc1cccc(C[NH-])c1; 118